Geometry and vibrations of CS(=O)(=O)[C@@H]1CC[C@@H](C(=O)O)C1, C7H12O4S (calculated, isolated molecules, Å, at the energy minimum)

24
C7H12O4S
H -1.135 0.772 -2.247
C 0.461 1.616 2.753
S 1.445 0.722 1.588
H -0.230 2.266 2.224
O -2.057 -1.488 -2.791
H 1.244 0.436 -1.923
O 2.281 -0.184 2.321
H 2.083 -1.077 -0.230
C -0.822 0.054 -1.491
C 0.256 -0.235 0.673
C 0.617 -0.434 -1.728
O -2.199 -1.702 -0.567
O 2.046 1.671 0.690
H -1.716 0.686 0.406
H -0.355 1.667 -0.173
H 0.657 -2.097 -0.335
H -0.233 -0.877 1.403
C -1.765 -1.119 -1.529
C -0.748 0.654 -0.087
H -2.633 -2.260 -2.724
C 1.007 -1.068 -0.393
H -0.063 0.909 3.390
H 1.162 2.206 3.339
H 0.701 -1.118 -2.569

Vibrational wavenumbers, cm⁻¹: 38, 44, 68, 111, 155, 197, 215, 257, 284, 304, 325, 359, 454, 506, 513, 570, 590, 638, 662, 742, 768, 788, 840, 873, 928, 936, 953, 966, 976, 996, 1047, 1084, 1092, 1162, 1176, 1180, 1197, 1220, 1277, 1285, 1303, 1317, 1336, 1350, 1354, 1364, 1371, 1436, 1463, 1463, 1482, 1498, 1510, 1805, 3062, 3067, 3070, 3076, 3102, 3107, 3122, 3132, 3135, 3168, 3176, 3770
Zero-point energy: 513 kJ/mol
Entropy at 298.15 K (vibrations below 60 cm^-1 counted as 60): 456.4 J/(mol K)
Rotational constants (GHz): 1.977, 0.468, 0.450